Calculated conformers of O=N[C@@H](CCO)CC1CCC1 (gas phase, atoms numbered as in the SMILES, hydrogens last, ±0.1 kcal/mol)

conformer,shape,ΔE (kcal/mol)
1,O1-N2-C3-C4 118°; N2-C3-C4-C5 -70°; C3-C4-C5-O6 -65°; C4-C5-O6-H17 171°; N2-C3-C7-C8 69°,0.00
2,O1-N2-C3-C4 120°; N2-C3-C4-C5 -64°; C3-C4-C5-O6 -176°; C4-C5-O6-H17 -177°; N2-C3-C7-C8 69°,0.62
3,O1-N2-C3-C4 127°; N2-C3-C4-C5 -65°; C3-C4-C5-O6 -180°; C4-C5-O6-H17 64°; N2-C3-C7-C8 69°,0.78
4,O1-N2-C3-C4 113°; N2-C3-C4-C5 -81°; C3-C4-C5-O6 68°; C4-C5-O6-H17 -75°; N2-C3-C7-C8 62°,0.90
5,O1-N2-C3-C4 145°; N2-C3-C4-C5 -69°; C3-C4-C5-O6 -63°; C4-C5-O6-H17 -68°; N2-C3-C7-C8 175°,0.93